Bond dissociation enthalpies of C=CC=NCC (computed, gas phase, 298.15 K, machine-learned potential, ±1.8 kJ/mol)

bond	radicals formed	bond dissociation enthalpy (kJ/mol)
C-H	[CH]=CC=NCC + hydrogen atom ([H])	467
C-H	C=[C]C=NCC + hydrogen atom ([H])	443
C-C	vinyl radical ([CH]=C) + [CH]=NCC	435
C-H	[CH2]CN=CC=C + hydrogen atom ([H])	428
C-H	C=C[C]=NCC + hydrogen atom ([H])	405
C-H	C=CC=N[CH]C + hydrogen atom ([H])	332
C-N	C=CC=[N] + ethyl radical ([CH2]C)	320
C-C	[CH2]N=CC=C + methyl radical ([CH3])	306